Conformers, computed (gas phase, atoms numbered as in the SMILES, hydrogens last, ±0.004 eV)

C=C[C@H]1CN1C#C[C@H]1C[C@]2([N+](=O)[O-])CCC[C@H](C)[C@@H]3O[C@]132:

{"conformer": "1", "shape": "C1-C2-C3-C4 -75°; C9-C10-N11-O12 -13°", "delta_e_ev": 0.000}
{"conformer": "2", "shape": "C1-C2-C3-C4 147°; C9-C10-N11-O12 -14°", "delta_e_ev": 0.020}
{"conformer": "3", "shape": "C1-C2-C3-C4 149°; C9-C10-N11-O12 178°", "delta_e_ev": 0.040}
{"conformer": "4", "shape": "C1-C2-C3-C4 -76°; C9-C10-N11-O12 165°", "delta_e_ev": 0.041}
{"conformer": "5", "shape": "C1-C2-C3-C4 34°; C9-C10-N11-O12 165°", "delta_e_ev": 0.045}

C=C[C@H]1CN1C#C[C@H]1C[C@]2([N+](=O)[O-])CCC[C@@H](C)[C@@H]3O[C@@]132:

{"conformer": "1", "shape": "C1-C2-C3-C4 153°; C9-C10-N11-O12 121°", "delta_e_ev": 0.000}
{"conformer": "2", "shape": "C1-C2-C3-C4 152°; C9-C10-N11-O12 -62°", "delta_e_ev": 0.058}
{"conformer": "3", "shape": "C1-C2-C3-C4 19°; C9-C10-N11-O12 -62°", "delta_e_ev": 0.094}
{"conformer": "4", "shape": "C1-C2-C3-C4 145°; C9-C10-N11-O12 -69°", "delta_e_ev": 0.113}
{"conformer": "5", "shape": "C1-C2-C3-C4 -80°; C9-C10-N11-O12 112°", "delta_e_ev": 0.123}

C=C[C@H](Br)S/C=C\S:

{"conformer": "1", "shape": "C1-C2-C3-Br4 -114°; C2-C3-S5-C6 60°; C3-S5-C6-C7 -113°; C6-C7-S8-H15 2°", "delta_e_ev": 0.000}
{"conformer": "2", "shape": "C1-C2-C3-Br4 -113°; C2-C3-S5-C6 60°; C3-S5-C6-C7 -130°; C6-C7-S8-H15 5°", "delta_e_ev": 0.003}
{"conformer": "3", "shape": "C1-C2-C3-Br4 -115°; C2-C3-S5-C6 -177°; C3-S5-C6-C7 136°; C6-C7-S8-H15 -175°", "delta_e_ev": 0.037}
{"conformer": "4", "shape": "C1-C2-C3-Br4 -115°; C2-C3-S5-C6 -175°; C3-S5-C6-C7 180°; C6-C7-S8-H15 5°", "delta_e_ev": 0.039}
{"conformer": "5", "shape": "C1-C2-C3-Br4 5°; C2-C3-S5-C6 59°; C3-S5-C6-C7 -179°; C6-C7-S8-H15 0°", "delta_e_ev": 0.049}

CN[C@H]1CCC[C@@H]1S(=O)(=O)Nc1ccnnc1:

{"conformer": "1", "shape": "C1-N2-C3-C4 70°; C6-C7-S8-O9 65°; C7-S8-N11-C12 176°; S8-N11-C12-C13 22°; hydrogen bond N11-H···N2 1.95 Å", "delta_e_ev": 0.000}
{"conformer": "2", "shape": "C1-N2-C3-C4 68°; C6-C7-S8-O9 -178°; C7-S8-N11-C12 -74°; S8-N11-C12-C13 -42°", "delta_e_ev": 0.028}
{"conformer": "3", "shape": "C1-N2-C3-C4 67°; C6-C7-S8-O9 -179°; C7-S8-N11-C12 57°; S8-N11-C12-C13 -152°", "delta_e_ev": 0.036}
{"conformer": "4", "shape": "C1-N2-C3-C4 176°; C6-C7-S8-O9 62°; C7-S8-N11-C12 -71°; S8-N11-C12-C13 -13°", "delta_e_ev": 0.055}

C#C[C@H]1C(=O)NC(=O)[C@H]1C1CC1:

{"conformer": "1", "shape": "C7-C9-C10-C11 -41°", "delta_e_ev": 0.000}
{"conformer": "2", "shape": "C7-C9-C10-C11 -148°", "delta_e_ev": 0.003}
{"conformer": "3", "shape": "C7-C9-C10-C11 166°", "delta_e_ev": 0.112}
{"conformer": "4", "shape": "C7-C9-C10-C11 75°", "delta_e_ev": 0.152}

C#C[C@H]1C(=O)NC(=O)[C@@H]1C1CC1:

{"conformer": "1", "shape": "C7-C9-C10-C11 155°", "delta_e_ev": 0.000}
{"conformer": "2", "shape": "C7-C9-C10-C11 39°", "delta_e_ev": 0.007}
{"conformer": "3", "shape": "C7-C9-C10-C11 -81°", "delta_e_ev": 0.016}